## Heats of reaction, computed (gas phase, 298.15 K, ±0.6 kcal/mol)

reaction: heat of reaction (kcal/mol)
CC(=O)OCS + OCCl ⇌ O=C(OCS)C(O)Cl + methane, C: -2.1
CC(O)Cl + O=COCS ⇌ O=C(OCS)C(O)Cl + methane, C: -4.2
O=C(Cl)C(=O)OCS + hydrogen, [H][H] ⇌ O=C(OCS)C(O)Cl: -20.2
O=C(O)C(O)Cl + OCS ⇌ O=C(OCS)C(O)Cl + water, O: -3.5
O=C(OCS)C(O)O + hydrogen chloride, Cl ⇌ O=C(OCS)C(O)Cl + water, O: -0.2
O=C(OCS)C(O)(Cl)Cl + hydrogen chloride, Cl ⇌ O=C(OCS)C(O)Cl + chlorine, ClCl: 24.3
O=C(OC(S)Cl)C(O)Cl + hydrogen chloride, Cl ⇌ O=C(OCS)C(O)Cl + chlorine, ClCl: 24.2
CC(=O)OCS + OCF ⇌ O=C(OCS)C(O)F + methane, C: -1.5
CC(O)F + O=COCS ⇌ O=C(OCS)C(O)F + methane, C: -2.6
O=C(F)C(=O)OCS + hydrogen, [H][H] ⇌ O=C(OCS)C(O)F: -16.7
O=C(OCS)C(O)(F)Cl + hydrogen chloride, Cl ⇌ O=C(OCS)C(O)F + chlorine, ClCl: 25.9
O=C(OC(S)Cl)C(O)F + hydrogen chloride, Cl ⇌ O=C(OCS)C(O)F + chlorine, ClCl: 23.8
O=C(O)C(O)F + OCS ⇌ O=C(OCS)C(O)F + water, O: -3.4
CC(O)S + O=COCS ⇌ O=C(OCS)C(O)S + methane, C: -5.7
O=C(O)C(O)S + OCS ⇌ O=C(OCS)C(O)S + water, O: -3.4
O=C(OCS)C(O)(S)Cl + hydrogen chloride, Cl ⇌ O=C(OCS)C(O)S + chlorine, ClCl: 24.5
O=C(OC(S)Cl)C(O)S + hydrogen chloride, Cl ⇌ O=C(OCS)C(O)S + chlorine, ClCl: 23.7
CC(=O)OCS + OCS ⇌ O=C(OCS)C(O)S + methane, C: -2.2
O=C(S)C(=O)OCS + hydrogen, [H][H] ⇌ O=C(OCS)C(O)S: -15.6
O=CC(O)(Cl)C(=O)OCF + hydrogen chloride, Cl ⇌ O=CC(O)C(=O)OCF + chlorine, ClCl: 28.7
COC(O)C(O)C(=O)OCF ⇌ O=CC(O)C(=O)OCF + methanol, CO: 15.5
O=C(OCF)C(O)C=NO + water, O ⇌ O=CC(O)C(=O)OCF + hydroxylamine, NO: 13.5
O=CC(=O)C(=O)OCF + hydrogen, [H][H] ⇌ O=CC(O)C(=O)OCF: -28.4
O=CC(O)C(=O)OC(F)Cl + hydrogen chloride, Cl ⇌ O=CC(O)C(=O)OCF + chlorine, ClCl: 28.0
O=C(O)C(O)C(=O)OCF + water, O ⇌ O=CC(O)C(=O)OCF + hydrogen peroxide, OO: 87.1
O=C(OCF)C(O)C(O)O ⇌ O=CC(O)C(=O)OCF + water, O: 12.1
formaldehyde, C=O + CC(O)C(=O)OCF ⇌ O=CC(O)C(=O)OCF + methane, C: -5.8